Calculated acidities (isolated molecules, 298.15 K, ±0.6 kcal/mol)

CC(=O)CC1CN1

ion formed	atom	deprotonation enthalpy (kcal/mol)
CC(=O)[CH-]C1CN1	C	358.1
[CH2-]C(=O)CC1CN1	C	359.2
CC(=O)CC1C[N-]1	N	376.8

CC(=O)C(N)C(=O)OC[N+](=O)[O-]

ion formed	atom	deprotonation enthalpy (kcal/mol)
CC(=O)[C-](N)C(=O)OC[N+](=O)[O-]	C	330.3
CC(=O)C(N)C(=O)O[CH-][N+](=O)[O-]	C	343.3
[CH2-]C(=O)C(N)C(=O)OC[N+](=O)[O-]	C	349.5
CC(=O)C([NH-])C(=O)OC[N+](=O)[O-]	N	368.3

C=CCC(=O)c1cccc(C)c1

ion formed	atom	deprotonation enthalpy (kcal/mol)
C=C[CH-]C(=O)c1cccc(C)c1	C	347.9

CC(=O)C(C(C)C)P(C)c1nnn(C(C)(CN)C(C)(C)C)n1

ion formed	atom	deprotonation enthalpy (kcal/mol)
CC(=O)[C-](C(C)C)P(C)c1nnn(C(C)(CN)C(C)(C)C)n1	C	353.0
[CH2-]C(=O)C(C(C)C)P(C)c1nnn(C(C)(CN)C(C)(C)C)n1	C	355.8
CC(=O)C(C(C)C)P(C)c1nnn(C(C)(C[NH-])C(C)(C)C)n1	N	378.8

CC(Cc1ccccc1)C[N+](=O)[O-]

ion formed	atom	deprotonation enthalpy (kcal/mol)
CC([CH-][N+](=O)[O-])Cc1ccccc1	C	351.7

CC(C)CNS(=O)(=O)c1cccc(C(C)C)c1

ion formed	atom	deprotonation enthalpy (kcal/mol)
CC(C)C[N-]S(=O)(=O)c1cccc(C(C)C)c1	N	342.5

CC(C)CNC(=O)C(N)c1ccccc1

ion formed	atom	deprotonation enthalpy (kcal/mol)
CC(C)C[N-]C(=O)C(N)c1ccccc1	N	353.9
CC(C)CNC(=O)[C-](N)c1ccccc1	C	360.6
CC(C)CNC(=O)C([NH-])c1ccccc1	N	372.5

CC(C)(C)N1CC(C(F)(F)F)CC1=O

ion formed	atom	deprotonation enthalpy (kcal/mol)
CC(C)(C)N1CC(C(F)(F)F)[CH-]C1=O	C	363.7

CC(=O)OCOCC(=O)O

ion formed	atom	deprotonation enthalpy (kcal/mol)
CC(=O)OCOCC(=O)[O-]	O	336.6
[CH2-]C(=O)OCOCC(=O)O	C	349.7
CC(=O)OCO[CH-]C(=O)O	C	364.8

CC(=O)NN1CC(C(C)C)CC1=O

ion formed	atom	deprotonation enthalpy (kcal/mol)
CC(=O)[N-]N1CC(C(C)C)CC1=O	N	345.2
CC(=O)NN1CC(C(C)C)[CH-]C1=O	C	360.6
[CH2-]C(=O)NN1CC(C(C)C)CC1=O	C	365.8

NCCNS(=O)(=O)c1cccc(CN)c1

ion formed	atom	deprotonation enthalpy (kcal/mol)
NCC[N-]S(=O)(=O)c1cccc(CN)c1	N	339.7
[NH-]Cc1cccc(S(=O)(=O)NCCN)c1	N	369.7